Heats of reaction, calculated (isolated molecules, 298.15 K, ±0.8 kcal/mol)

reaction: type | reaction enthalpy (kcal/mol)
CC(C)c1ccccc1-c1ccccc1 + chlorine (ClCl) → CC(C)c1cccc(Cl)c1-c1ccccc1 + hydrogen chloride (Cl): chlorination of the aromatic ring | -29.2
CC(C)c1ccccc1-c1ccccc1 + chlorine (ClCl) → CC(C)c1ccccc1-c1cccc(Cl)c1 + hydrogen chloride (Cl): chlorination of the aromatic ring | -29.6
FC(F)(F)C=CCCl + hydrogen bromide (Br) → FC(F)(F)CC(Br)CCl: addition of hydrogen bromide to the C=C bond | -18.0
FC(F)(F)C=CCCl + hydrogen bromide (Br) → FC(F)(F)C(Br)CCCl: addition of hydrogen bromide to the C=C bond | -16.7
Brc1ccc2cccc(C3CC3)c2c1 + hydrogen ([H][H]) → CCCc1cccc2ccc(Br)cc12: opening of the three-membered ring with hydrogen | -35.8
Brc1ccc2cccc(C3CC3)c2c1 + nitric acid (O[N+](=O)[O-]) → O=[N+]([O-])c1cc(Br)cc2c(C3CC3)cccc12 + water (O): nitration of the aromatic ring with nitric acid | -25.5